## Bond dissociation enthalpies (calculated, isolated molecules, 298.15 K, from a machine-learned potential, ±0.02 eV)

### N#CCC1COC1=O

| bond | radicals formed | bond dissociation enthalpy (eV) |
| --- | --- | --- |
| C-C | [C]#N + [CH2]C1COC1=O | 5.136 |
| C-H | N#CCC1[CH]OC1=O + [H] (hydrogen atom) | 4.418 |
| C-H | N#CC[C]1COC1=O + [H] (hydrogen atom) | 4.272 |
| C-H | N#C[CH]C1COC1=O + [H] (hydrogen atom) | 4.039 |
| C-C | [CH2]C#N + O=C1[CH]CO1 | 3.521 |

### N#Cc1ccc(C2COC2=O)cc1

| bond | radicals formed | bond dissociation enthalpy (eV) |
| --- | --- | --- |
| C-C | [C]#N + O=C1OCC1c1cc[c]cc1 | 5.783 |
| C-H | N#Cc1[c]cc(C2COC2=O)cc1 + [H] (hydrogen atom) | 4.972 |
| C-H | N#Cc1c[c]c(C2COC2=O)cc1 + [H] (hydrogen atom) | 4.924 |
| C-C | N#Cc1cc[c]cc1 + O=C1[CH]CO1 | 4.422 |
| C-H | N#Cc1ccc(C2[CH]OC2=O)cc1 + [H] (hydrogen atom) | 4.403 |
| C-H | N#Cc1ccc([C]2COC2=O)cc1 + [H] (hydrogen atom) | 3.703 |

### NC(=O)C1COC1=O

| bond | radicals formed | bond dissociation enthalpy (eV) |
| --- | --- | --- |
| N-H | [NH]C(=O)C1COC1=O + [H] (hydrogen atom) | 5.003 |
| C-N | [NH2] (amino radical) + O=[C]C1COC1=O | 4.487 |
| C-H | NC(=O)C1[CH]OC1=O + [H] (hydrogen atom) | 4.475 |
| C-H | NC(=O)[C]1COC1=O + [H] (hydrogen atom) | 4.167 |
| C-C | N[C]=O + O=C1[CH]CO1 | 3.804 |

### O=C(O)C1COC1=O

| bond | radicals formed | bond dissociation enthalpy (eV) |
| --- | --- | --- |
| O-H | [O]C(=O)C1COC1=O + [H] (hydrogen atom) | 4.846 |
| C-O | O=[C]C1COC1=O + [OH] (hydroxyl radical) | 4.788 |
| C-H | O=C(O)C1[CH]OC1=O + [H] (hydrogen atom) | 4.460 |
| C-H | O=C(O)[C]1COC1=O + [H] (hydrogen atom) | 4.251 |
| C-C | O=[C]O + O=C1[CH]CO1 | 3.879 |

### O=C(O)CC1COC1=O

| bond | radicals formed | bond dissociation enthalpy (eV) |
| --- | --- | --- |
| O-H | [O]C(=O)CC1COC1=O + [H] (hydrogen atom) | 4.820 |
| C-O | O=[C]CC1COC1=O + [OH] (hydroxyl radical) | 4.779 |
| C-H | O=C(O)CC1[CH]OC1=O + [H] (hydrogen atom) | 4.413 |
| C-H | O=C(O)C[C]1COC1=O + [H] (hydrogen atom) | 4.229 |
| C-H | O=C(O)[CH]C1COC1=O + [H] (hydrogen atom) | 4.143 |
| C-C | O=[C]O + [CH2]C1COC1=O | 4.022 |
| C-C | [CH2]C(=O)O + O=C1[CH]CO1 | 3.742 |

### O=C1OCC1C1CCC1

| bond | radicals formed | bond dissociation enthalpy (eV) |
| --- | --- | --- |
| C-H | O=C1O[CH]C1C1CCC1 + [H] (hydrogen atom) | 4.408 |
| C-H | O=C1OCC1C1[CH]CC1 + [H] (hydrogen atom) | 4.355 |
| C-H | O=C1OCC1C1C[CH]C1 + [H] (hydrogen atom) | 4.353 |
| C-H | O=C1OCC1[C]1CCC1 + [H] (hydrogen atom) | 4.253 |
| C-H | O=C1OC[C]1C1CCC1 + [H] (hydrogen atom) | 4.155 |
| C-C | O=C1[CH]CO1 + [CH]1CCC1 | 3.970 |